## Reaction enthalpies from bond strengths (calculated, gas phase, 298.15 K, bond dissociation enthalpies in kJ/mol, machine-learned potential, ±2 kJ/mol)

N#CCc1cc(C=O)[nH]n1 + CCl -> CC=O + N#CCc1cc(Cl)[nH]n1: ΔH 22 kJ/mol
  broken: C-C in N#CCc1cc(C=O)[nH]n1 445, C-Cl in CCl 350
  formed: C-C in CC=O 353, C-Cl in N#CCc1cc(Cl)[nH]n1 420